Conformers (computed, gas phase, atoms numbered as in the SMILES, hydrogens last, ±0.1 kcal/mol)

**CSc1ccc([C@H](O)C2CCCC2)c2c1C[C@H](Br)N2**

| conformer | shape | relative energy (kcal/mol) |
| --- | --- | --- |
| 1 | C1-S2-C3-C4 119°; C5-C6-C7-O8 -141°; C6-C7-O8-H26 56°; C6-C7-C9-C10 -178° | 0.00 |
| 2 | C1-S2-C3-C4 116°; C5-C6-C7-O8 -142°; C6-C7-O8-H26 55°; C6-C7-C9-C10 -61° | 0.03 |
| 3 | C1-S2-C3-C4 108°; C5-C6-C7-O8 -143°; C6-C7-O8-H26 -179°; C6-C7-C9-C10 -63°; hydrogen bond N19-H···O8 2.26 Å | 0.96 |
| 4 | C1-S2-C3-C4 -99°; C5-C6-C7-O8 -162°; C6-C7-O8-H26 177°; C6-C7-C9-C10 59°; hydrogen bond N19-H···O8 2.11 Å | 0.98 |
| 5 | C1-S2-C3-C4 113°; C5-C6-C7-O8 133°; C6-C7-O8-H26 177°; C6-C7-C9-C10 -172°; hydrogen bond N19-H···O8 2.13 Å | 2.38 |

**CC(=O)O[C@H](C=O)CC(C)(C)C**

| conformer | shape | relative energy (kcal/mol) |
| --- | --- | --- |
| 1 | C1-C2-O4-C5 174°; C2-O4-C5-C6 -75°; O4-C5-C6-O7 -4°; O4-C5-C8-C9 -84°; C5-C8-C9-C10 -68° | 0.00 |
| 2 | C1-C2-O4-C5 -178°; C2-O4-C5-C6 -82°; O4-C5-C6-O7 -163°; O4-C5-C8-C9 -85°; C5-C8-C9-C10 54° | 0.13 |
| 3 | C1-C2-O4-C5 -178°; C2-O4-C5-C6 -154°; O4-C5-C6-O7 -173°; O4-C5-C8-C9 48°; C5-C8-C9-C10 -74° | 1.29 |
| 4 | C1-C2-O4-C5 -178°; C2-O4-C5-C6 -151°; O4-C5-C6-O7 -134°; O4-C5-C8-C9 -147°; C5-C8-C9-C10 -55° | 1.61 |

**N/C=C\C(=O)CO**

| conformer | shape | relative energy (kcal/mol) |
| --- | --- | --- |
| 1 | H8-N1-C2-C3 179°; C2-C3-C4-O5 0°; C3-C4-C6-O7 -180°; C4-C6-O7-H14 0°; hydrogen bond N1-H···O5 1.95 Å; hydrogen bond O7-H···O5 1.97 Å | 0.00 |
| 2 | H8-N1-C2-C3 -179°; C2-C3-C4-O5 1°; C3-C4-C6-O7 16°; C4-C6-O7-H14 69°; hydrogen bond N1-H···O5 1.91 Å | 3.83 |
| 3 | H8-N1-C2-C3 0°; C2-C3-C4-O5 0°; C3-C4-C6-O7 1°; C4-C6-O7-H14 -180°; hydrogen bond N1-H···O5 1.91 Å | 4.19 |
| 4 | H8-N1-C2-C3 -169°; C2-C3-C4-O5 -180°; C3-C4-C6-O7 -179°; C4-C6-O7-H14 -1°; hydrogen bond O7-H···O5 1.94 Å | 7.63 |

14
N/C=C\C(=O)CO conformer 1, 0.00 kcal/mol
N 1.81 -1.52 -0.42
C 0.90 -1.06 -1.28
C -0.10 -0.19 -0.97
C -0.28 0.32 0.36
O 0.45 0.02 1.31
C -1.42 1.28 0.62
O -1.45 1.68 1.95
H 2.51 -2.17 -0.72
H 1.75 -1.21 0.54
H 0.99 -1.42 -2.30
H -0.79 0.12 -1.75
H -1.31 2.14 -0.05
H -2.36 0.78 0.34
H -0.71 1.22 2.37

14
N/C=C\C(=O)CO conformer 2, 3.83 kcal/mol
N -2.28 -0.90 0.23
C -1.62 0.10 0.83
C -0.34 0.48 0.52
C 0.40 -0.19 -0.52
O -0.05 -1.12 -1.20
C 1.81 0.29 -0.82
O 2.41 1.10 0.17
H -3.22 -1.12 0.50
H -1.81 -1.39 -0.51
H -2.16 0.62 1.60
H 0.10 1.30 1.05
H 1.77 0.89 -1.73
H 2.41 -0.60 -1.05
H 2.58 0.55 0.94

14
N/C=C\C(=O)CO conformer 3, 4.19 kcal/mol
N -0.16 -2.15 -1.32
C 0.55 -1.78 -0.24
C 0.51 -0.55 0.34
C -0.34 0.48 -0.19
O -1.07 0.34 -1.18
C -0.37 1.84 0.49
O 0.51 1.88 1.60
H -0.77 -1.46 -1.73
H -0.08 -3.08 -1.69
H 1.19 -2.55 0.18
H 1.11 -0.34 1.21
H -0.11 2.58 -0.27
H -1.41 2.02 0.79
H 0.45 2.75 1.99

14
N/C=C\C(=O)CO conformer 4, 7.63 kcal/mol
N -0.01 0.18 -1.99
C 0.26 1.23 -1.17
C 0.29 1.30 0.19
C 0.05 0.23 1.15
O 0.09 0.43 2.35
C -0.29 -1.18 0.69
O -0.50 -2.01 1.78
H 0.19 0.29 -2.96
H -0.03 -0.75 -1.64
H 0.45 2.15 -1.71
H 0.50 2.26 0.63
H 0.55 -1.56 0.08
H -1.18 -1.14 0.05
H -0.36 -1.44 2.55

**CSc1c[nH]c(S)n1**

| conformer | shape | relative energy (kcal/mol) |
| --- | --- | --- |
| 1 | C1-S2-C3-C4 130°; N5-C6-S7-H14 164° | 0.00 |
| 2 | C1-S2-C3-C4 179°; N5-C6-S7-H14 -1° | 2.18 |

14
CSc1c[nH]c(S)n1 conformer 1, 0.00 kcal/mol
C -0.20 -0.97 2.50
S 0.64 -1.79 1.12
C 0.45 -0.55 -0.09
C 1.43 -0.03 -0.89
N 0.79 0.84 -1.74
C -0.53 0.82 -1.40
S -1.68 1.84 -2.23
N -0.78 -0.00 -0.42
H -1.21 -0.70 2.21
H 0.36 -0.09 2.81
H -0.23 -1.69 3.31
H 2.49 -0.20 -0.92
H 1.20 1.37 -2.49
H -2.73 1.15 -1.77

14
CSc1c[nH]c(S)n1 conformer 2, 2.18 kcal/mol
C -0.99 -0.01 -2.62
S -0.39 -1.46 -1.73
C 0.05 -0.71 -0.21
C 0.56 -1.34 0.89
N 0.74 -0.33 1.82
C 0.34 0.83 1.25
S 0.36 2.41 2.00
N -0.09 0.65 0.02
H -1.84 0.43 -2.11
H -1.30 -0.38 -3.60
H -0.21 0.73 -2.73
H 0.81 -2.36 1.09
H 1.11 -0.44 2.75
H 0.84 1.99 3.18